Enthalpies of homolysis, computed (gas phase, 298.15 K, machine-learned potential, ±2 kJ/mol):

C#Cc1nc(C(C)=O)co1:

bond: radicals formed | enthalpy of homolysis (kJ/mol)
- C-C: [C]#C + CC(=O)c1co[c]n1 | 601
- C-C: C#Cc1n[c]co1 + acetyl radical, C[C]=O | 440
- C-C: C#Cc1nc([C]=O)co1 + methyl radical, [CH3] | 370
- C-H: [C]#Cc1nc(C(C)=O)co1 + hydrogen atom, [H] | 553
- C-H: C#Cc1nc(C([CH2])=O)co1 + hydrogen atom, [H] | 400
- C-H: C#Cc1nc(C(C)=O)[c]o1 + hydrogen atom, [H] | 512

CC(C)C=NN:

- C-C: methyl radical, [CH3] + C[CH]C=NN | 302
- C-C: isopropyl radical, C[CH]C + [CH]=NN | 382
- N-N: CC(C)C=[N] + amino radical, [NH2] | 256
- C-H: [CH2]C(C)C=NN + hydrogen atom, [H] | 426
- C-H: C[C](C)C=NN + hydrogen atom, [H] | 335
- C-H: CC(C)[C]=NN + hydrogen atom, [H] | 421
- N-H: CC(C)C=N[NH] + hydrogen atom, [H] | 375

O=C(O)CC(=O)Oc1ccc(Cl)cc1:

- C-O: O=[C]CC(=O)Oc1ccc(Cl)cc1 + hydroxyl radical, [OH] | 458
- C-C: O=[C]O + [CH2]C(=O)Oc1ccc(Cl)cc1 | 362
- C-C: [CH2]C(=O)O + O=[C]Oc1ccc(Cl)cc1 | 365
- C-O: O=[C]CC(=O)O + [O]c1ccc(Cl)cc1 | 318
- C-O: [O]C(=O)CC(=O)O + Clc1cc[c]cc1 | 429
- C-Cl: O=C(O)CC(=O)Oc1cc[c]cc1 + chlorine atom, [Cl] | 406
- O-H: [O]C(=O)CC(=O)Oc1ccc(Cl)cc1 + hydrogen atom, [H] | 465
- C-H: O=C(O)[CH]C(=O)Oc1ccc(Cl)cc1 + hydrogen atom, [H] | 392
- C-H: O=C(O)CC(=O)Oc1[c]cc(Cl)cc1 + hydrogen atom, [H] | 481
- C-H: O=C(O)CC(=O)Oc1c[c]c(Cl)cc1 + hydrogen atom, [H] | 480

CC(=O)OC(=S)CC1CC1:

- C-C: methyl radical, [CH3] + O=[C]OC(=S)CC1CC1 | 376
- C-O: acetyl radical, C[C]=O + [O]C(=S)CC1CC1 | 268
- C-O: CC([O])=O + S=[C]CC1CC1 | 352
- C-C: CC(=O)O[C]=S + [CH2]C1CC1 | 352
- C-C: [CH2]C(=S)OC(C)=O + [CH]1CC1 | 347
- C-H: [CH2]C(=O)OC(=S)CC1CC1 + hydrogen atom, [H] | 413
- C-H: CC(=O)OC(=S)[CH]C1CC1 + hydrogen atom, [H] | 333
- C-H: CC(=O)OC(=S)C[C]1CC1 + hydrogen atom, [H] | 446
- C-H: CC(=O)OC(=S)CC1[CH]C1 + hydrogen atom, [H] | 455

NC(=O)CC(O)c1ccccc1:

- C-N: amino radical, [NH2] + O=[C]CC(O)c1ccccc1 | 421
- C-C: N[C]=O + [CH2]C(O)c1ccccc1 | 383
- C-C: [CH2]C(N)=O + O[CH]c1ccccc1 | 313
- C-O: NC(=O)C[CH]c1ccccc1 + hydroxyl radical, [OH] | 359
- C-C: NC(=O)C[CH]O + phenyl radical, [c]1ccccc1 | 412
- N-H: [NH]C(=O)CC(O)c1ccccc1 + hydrogen atom, [H] | 475
- C-H: NC(=O)[CH]C(O)c1ccccc1 + hydrogen atom, [H] | 406
- C-H: NC(=O)C[C](O)c1ccccc1 + hydrogen atom, [H] | 347
- O-H: NC(=O)CC([O])c1ccccc1 + hydrogen atom, [H] | 455
- C-H: NC(=O)CC(O)c1[c]cccc1 + hydrogen atom, [H] | 469
- C-H: NC(=O)CC(O)c1c[c]ccc1 + hydrogen atom, [H] | 471
- C-H: NC(=O)CC(O)c1cc[c]cc1 + hydrogen atom, [H] | 472